## Deprotonation enthalpies (calculated, isolated molecules, 298.15 K, ±0.6 kcal/mol)

### NC(CO)C(=O)NCCO

ion formed: atom; deprotonation enthalpy (kcal/mol)
NC(CO)C(=O)[N-]CCO: N; 342.6
[NH-]C(CO)C(=O)NCCO: N; 362.0
N[C-](CO)C(=O)NCCO: C; 363.7

### NS(=O)(=O)c1ccncc1NC(O)C=NO

[NH-]S(=O)(=O)c1ccncc1NC(O)C=NO: N; 332.0
NS(=O)(=O)c1ccncc1[N-]C(O)C=NO: N; 334.4
NS(=O)(=O)c1ccncc1NC(O)C=N[O-]: O; 337.9
NS(=O)(=O)c1ccncc1NC([O-])C=NO: O; 345.1